**Calculated binding of pairs of molecules (isolated molecules, best geometry found, against the relaxed molecules far apart, ±0.1 kcal/mol)**

| pair | binding energy (kcal/mol) |
| --- | --- |
| methanol (CO) with hydrogen ([H][H]) | 0.8 |
| C#CCCN=O with methanethiol (CS) | 2.2 |
| COCC(C)=S with ethylene (C=C) | 2.8 |
| CO/C=C/N with furan (c1ccoc1) | 3.6 |
| acetyl chloride (CC(=O)Cl) with thiophene (c1ccsc1) | 4.7 |
| Br[C@@H]1CO1 with acetone (CC(C)=O) | 5.3 |
| CC(=O)/C=C/Br with hydrogen cyanide (C#N) | 5.7 |
| CC(=O)/N=C/Cl with fluoromethane (CF) | 5.9 |